# Geometry and vibrations (calculated, gas phase, Å, at the energy minimum)

## CS(=O)(=O)/C(CCl)=N/O, C3H6ClNO3S

Harmonic vibrations (cm^-1): 32, 49, 126, 175, 204, 234, 300, 316, 320, 362, 410, 468, 506, 553, 606, 739, 755, 801, 926, 971, 984, 1015, 1133, 1187, 1249, 1305, 1353, 1393, 1406, 1457, 1465, 1474, 1680, 3060, 3124, 3167, 3181, 3197, 3821
Zero-point energy: 2.821 eV
Entropy at 298.15 K (vibrations below 60 cm^-1 counted as 60): 416.2 J/(mol K)
Rotational constants (GHz): 1.564, 0.982, 0.737

15
CS(=O)(=O)/C(CCl)=N/O C3H6ClNO3S
C 1.9069 0.7155 0.5537
S 1.2033 -0.4160 -0.5986
O 1.4447 -1.7500 -0.1358
O 1.5755 -0.0156 -1.9159
C -0.5578 -0.1573 -0.3852
C -1.3247 -1.1036 0.4732
Cl -1.1975 -0.5917 2.1849
N -1.0091 0.8692 -0.9930
O -2.3637 1.0473 -0.7826
H 1.6596 1.7256 0.2410
H 2.9813 0.5485 0.5128
H 1.5181 0.4926 1.5436
H -0.9047 -2.1003 0.4072
H -2.3747 -1.0901 0.2070
H -2.5573 1.8258 -1.3123

## CS(=O)(=O)/C(CCl)=N\O, C3H6ClNO3S

Harmonic vibrations (cm^-1): 47, 74, 136, 191, 207, 254, 291, 314, 356, 393, 431, 469, 571, 613, 661, 729, 743, 801, 912, 977, 984, 1072, 1159, 1171, 1251, 1305, 1354, 1367, 1451, 1463, 1468, 1539, 1596, 3056, 3112, 3161, 3184, 3187, 3481
Zero-point energy: 2.823 eV
Entropy at 298.15 K (vibrations below 60 cm^-1 counted as 60): 409.4 J/(mol K)
Rotational constants (GHz): 1.615, 1.007, 0.768

15
CS(=O)(=O)/C(CCl)=N\O C3H6ClNO3S
C -0.2143 -0.7295 -1.7282
S -1.0228 -0.3223 -0.2194
O -2.0093 0.6902 -0.5136
O -1.4060 -1.5210 0.4540
C 0.2490 0.4757 0.7525
C 1.0392 -0.3805 1.6825
Cl 2.1937 -1.4150 0.7828
N 0.5288 1.7293 0.7269
O -0.1695 2.5756 -0.0712
H 0.1839 0.1835 -2.1645
H 0.5706 -1.4503 -1.5211
H -0.9862 -1.1556 -2.3667
H 1.6169 0.2564 2.3425
H 0.3956 -1.0516 2.2414
H -0.9695 2.1150 -0.3977

## C1CO[C@H]2O[C@H]3CNC[C@H]3[C@@H]2SC1, C9H15NO2S

Harmonic vibrations (cm^-1): 69, 75, 123, 161, 209, 249, 267, 293, 318, 351, 392, 469, 481, 509, 576, 600, 627, 677, 784, 816, 853, 872, 876, 886, 923, 933, 946, 1000, 1011, 1020, 1056, 1083, 1084, 1101, 1111, 1115, 1144, 1150, 1184, 1195, 1216, 1228, 1252, 1257, 1262, 1282, 1297, 1311, 1321, 1322, 1354, 1363, 1383, 1389, 1401, 1412, 1438, 1449, 1461, 1493, 1501, 1515, 1521, 2956, 2961, 2963, 3015, 3037, 3054, 3055, 3066, 3084, 3090, 3091, 3111, 3113, 3115, 3554
Zero-point energy: 6.589 eV
Entropy at 298.15 K (vibrations below 60 cm^-1 counted as 60): 434.1 J/(mol K)
Rotational constants (GHz): 1.379, 0.548, 0.434

28
C1CO[C@H]2O[C@H]3CNC[C@H]3[C@@H]2SC1 C9H15NO2S
C 1.4884 2.3451 -1.6817
C 0.1509 2.8144 -1.0993
O -0.6866 1.7803 -0.6074
C -0.0865 0.9275 0.3086
O -1.0368 0.6071 1.2947
C -0.6443 -0.6245 1.8960
C -1.8361 -1.5638 2.0330
N -1.7746 -2.3566 0.8073
C -0.3633 -2.6972 0.6618
C 0.3081 -1.3471 0.8978
C 0.2605 -0.4198 -0.3093
S 1.7746 -0.4208 -1.2734
C 1.4402 0.9819 -2.3740
H 2.2531 2.3095 -0.9058
H 1.8075 3.1040 -2.4003
H -0.4468 3.2894 -1.8742
H 0.3343 3.5521 -0.3119
H 0.7959 1.4036 0.7630
H -0.1706 -0.4187 2.8572
H -2.7692 -1.0103 2.1085
H -1.7039 -2.1746 2.9371
H -2.3700 -3.1717 0.8431
H -0.1531 -3.1012 -0.3279
H -0.0181 -3.4183 1.4161
H 1.3217 -1.4411 1.2853
H -0.5874 -0.6862 -0.9434
H 0.4859 0.8205 -2.8761
H 2.2263 0.9164 -3.1249